## Conformers, calculated (isolated molecules, atoms numbered as in the SMILES, hydrogens last, ±0.1 kcal/mol)

### C=C[C@@H](N/C=C/Cl)C(C)=O

conformer: shape | energy above the lowest (kcal/mol)
1: C1-C2-C3-N4 -9°; C2-C3-N4-C5 -84°; C3-N4-C5-C6 18°; C2-C3-C8-C9 49°; hydrogen bond N4-H···O10 2.09 Å | 0.00
2: C1-C2-C3-N4 130°; C2-C3-N4-C5 -83°; C3-N4-C5-C6 15°; C2-C3-C8-C9 52°; hydrogen bond N4-H···O10 2.09 Å | 0.18
3: C1-C2-C3-N4 -17°; C2-C3-N4-C5 -169°; C3-N4-C5-C6 -13°; C2-C3-C8-C9 -88° | 1.46
4: C1-C2-C3-N4 131°; C2-C3-N4-C5 -168°; C3-N4-C5-C6 -12°; C2-C3-C8-C9 -82° | 1.97

### C=C[C@@H](N/C=C/Cl)C(N)=O

1: C1-C2-C3-N4 132°; C2-C3-N4-C5 -83°; C3-N4-C5-C6 15°; C2-C3-C8-N9 43°; C3-C8-N9-H18 -12°; hydrogen bond N4-H···O10 2.08 Å | 0.00
2: C1-C2-C3-N4 125°; C2-C3-N4-C5 -165°; C3-N4-C5-C6 -15°; C2-C3-C8-N9 -86°; C3-C8-N9-H18 -174° | 1.14
3: C1-C2-C3-N4 -12°; C2-C3-N4-C5 -164°; C3-N4-C5-C6 -15°; C2-C3-C8-N9 -94°; C3-C8-N9-H18 -177° | 1.22
4: C1-C2-C3-N4 -12°; C2-C3-N4-C5 -83°; C3-N4-C5-C6 18°; C2-C3-C8-N9 43°; C3-C8-N9-H18 -18°; hydrogen bond N4-H···O10 2.07 Å | 1.54
5: C1-C2-C3-N4 126°; C2-C3-N4-C5 -76°; C3-N4-C5-C6 -144°; C2-C3-C8-N9 39°; C3-C8-N9-H18 -8°; hydrogen bond N4-H···O10 2.12 Å | 1.71